Reaction enthalpies from bond strengths, calculated (gas phase, 298.15 K, bond dissociation enthalpies in kJ/mol, ±2 kJ/mol)

NCC(N)CCl + water, O → NCC(N)(O)CCl + hydrogen, [H][H]; broken C-H in NCC(N)CCl 367, O-H in water, O 496; formed C-O in NCC(N)(O)CCl 387, H-H in hydrogen, [H][H] 435; ΔH 863 - 822 = 41 kJ/mol

NCCC(N)CC(N)=O + hydrogen sulfide, S → NCCC(N)S + acetamide, CC(N)=O; broken C-C in NCCC(N)CC(N)=O 344, S-H in hydrogen sulfide, S 380; formed C-S in NCCC(N)S 292, C-H in acetamide, CC(N)=O 412; ΔH 724 - 704 = 20 kJ/mol

NCCC(N)CC1CC1 + chloromethane, CCl → CCCC(N)CC1CC1 + NCl; broken C-N in NCCC(N)CC1CC1 356, C-Cl in chloromethane, CCl 350; formed C-C in CCCC(N)CC1CC1 373, N-Cl in NCl 256; ΔH 706 - 629 = 77 kJ/mol